# Bonds broken and formed, computed (isolated molecules, 298.15 K, bond dissociation enthalpies in kcal/mol, ±0.5 kcal/mol)

CC(=O)c1ncnn1C + ClCl → Cl + CC(=O)c1nc(Cl)nn1C: ΔH -26.6 kcal/mol
  broken: H-C in CC(=O)c1ncnn1C 118.9, Cl-Cl in ClCl 57.8
  formed: H-Cl in Cl 103.0, C-Cl in CC(=O)c1nc(Cl)nn1C 100.3